**Conformers (computed, isolated molecules, atoms numbered as in the SMILES, hydrogens last, from a machine-learned potential, ±0.4 kJ/mol)**

**C=C[C@@H](C=O)/C=C/Oc1ccccc1**

{"conformer": "1", "shape": "C1-C2-C3-C4 -141°; C2-C3-C4-O5 2°; C2-C3-C6-C7 126°; C6-C7-O8-C9 152°; C7-O8-C9-C10 -29°", "delta_e_kj_per_mol": 0.0}
{"conformer": "2", "shape": "C1-C2-C3-C4 -123°; C2-C3-C4-O5 -103°; C2-C3-C6-C7 121°; C6-C7-O8-C9 -154°; C7-O8-C9-C10 29°", "delta_e_kj_per_mol": 0.9}
{"conformer": "3", "shape": "C1-C2-C3-C4 -140°; C2-C3-C4-O5 0°; C2-C3-C6-C7 120°; C6-C7-O8-C9 1°; C7-O8-C9-C10 85°", "delta_e_kj_per_mol": 1.4}
{"conformer": "4", "shape": "C1-C2-C3-C4 110°; C2-C3-C4-O5 125°; C2-C3-C6-C7 21°; C6-C7-O8-C9 148°; C7-O8-C9-C10 154°", "delta_e_kj_per_mol": 1.7}
{"conformer": "5", "shape": "C1-C2-C3-C4 -122°; C2-C3-C4-O5 -102°; C2-C3-C6-C7 120°; C6-C7-O8-C9 1°; C7-O8-C9-C10 86°", "delta_e_kj_per_mol": 1.9}

**C=C(C)C(=C=O)CO**

{"conformer": "1", "shape": "C1-C2-C4-C5 177°; C2-C4-C7-O8 68°; C4-C7-O8-H16 53°", "delta_e_kj_per_mol": 0.0}
{"conformer": "2", "shape": "C1-C2-C4-C5 -175°; C2-C4-C7-O8 -74°; C4-C7-O8-H16 177°", "delta_e_kj_per_mol": 6.4}
{"conformer": "3", "shape": "C1-C2-C4-C5 29°; C2-C4-C7-O8 -73°; C4-C7-O8-H16 -57°", "delta_e_kj_per_mol": 10.6}
{"conformer": "4", "shape": "C1-C2-C4-C5 34°; C2-C4-C7-O8 72°; C4-C7-O8-H16 -43°", "delta_e_kj_per_mol": 12.1}

**NCc1cn(C[C@@H](O)CS[C@@H]2CC[C@@H]3CCC[C@H]3NC2)nn1**

{"conformer": "1", "shape": "H23-N1-C2-C3 57°; N1-C2-C3-C4 113°; C4-N5-C6-C7 78°; N5-C6-C7-O8 -67°; C6-C7-O8-H31 117°; hydrogen bond O8-H···N19 1.81 Å", "delta_e_kj_per_mol": 0.0}
{"conformer": "2", "shape": "H23-N1-C2-C3 -176°; N1-C2-C3-C4 15°; C4-N5-C6-C7 70°; N5-C6-C7-O8 -63°; C6-C7-O8-H31 166°; hydrogen bond O8-H···N19 1.91 Å", "delta_e_kj_per_mol": 4.1}
{"conformer": "3", "shape": "H23-N1-C2-C3 -72°; N1-C2-C3-C4 -14°; C4-N5-C6-C7 -70°; N5-C6-C7-O8 170°; C6-C7-O8-H31 166°", "delta_e_kj_per_mol": 11.9}
{"conformer": "4", "shape": "H23-N1-C2-C3 57°; N1-C2-C3-C4 114°; C4-N5-C6-C7 -74°; N5-C6-C7-O8 66°; C6-C7-O8-H31 164°", "delta_e_kj_per_mol": 12.4}
{"conformer": "5", "shape": "H23-N1-C2-C3 -172°; N1-C2-C3-C4 28°; C4-N5-C6-C7 133°; N5-C6-C7-O8 72°; C6-C7-O8-H31 -53°; hydrogen bond O8-H···N21 2.04 Å", "delta_e_kj_per_mol": 15.1}

**NCc1cn(C[C@@H](O)CS[C@H]2CC[C@@H]3CCC[C@@H]3NC2)nn1**

{"conformer": "1", "shape": "H23-N1-C2-C3 -57°; N1-C2-C3-C4 -116°; C4-N5-C6-C7 129°; N5-C6-C7-O8 71°; C6-C7-O8-H31 -50°; hydrogen bond O8-H···N21 2.03 Å", "delta_e_kj_per_mol": 0.0}
{"conformer": "2", "shape": "H23-N1-C2-C3 68°; N1-C2-C3-C4 30°; C4-N5-C6-C7 74°; N5-C6-C7-O8 -67°; C6-C7-O8-H31 171°", "delta_e_kj_per_mol": 2.8}
{"conformer": "3", "shape": "H23-N1-C2-C3 69°; N1-C2-C3-C4 16°; C4-N5-C6-C7 97°; N5-C6-C7-O8 -180°; C6-C7-O8-H31 87°", "delta_e_kj_per_mol": 3.0}
{"conformer": "4", "shape": "H23-N1-C2-C3 -56°; N1-C2-C3-C4 -124°; C4-N5-C6-C7 46°; N5-C6-C7-O8 -70°; C6-C7-O8-H31 -72°", "delta_e_kj_per_mol": 4.5}
{"conformer": "5", "shape": "H23-N1-C2-C3 175°; N1-C2-C3-C4 -27°; C4-N5-C6-C7 52°; N5-C6-C7-O8 61°; C6-C7-O8-H31 167°", "delta_e_kj_per_mol": 9.9}

**O=S(=O)(Nc1cccc2c3c(cnc12)CCCN3)c1ncco1**

{"conformer": "1", "shape": "O1-S2-N4-C5 -54°; S2-N4-C5-C6 35°; O1-S2-C19-N20 139°; hydrogen bond N4-H···N13 2.06 Å", "delta_e_kj_per_mol": 0.0}
{"conformer": "2", "shape": "O1-S2-N4-C5 -171°; S2-N4-C5-C6 -36°; O1-S2-C19-N20 84°; hydrogen bond N4-H···N13 2.07 Å", "delta_e_kj_per_mol": 0.2}
{"conformer": "3", "shape": "O1-S2-N4-C5 173°; S2-N4-C5-C6 37°; O1-S2-C19-N20 -88°; hydrogen bond N4-H···N13 2.07 Å", "delta_e_kj_per_mol": 0.2}
{"conformer": "4", "shape": "O1-S2-N4-C5 172°; S2-N4-C5-C6 62°; O1-S2-C19-N20 161°; hydrogen bond N4-H···N13 2.14 Å", "delta_e_kj_per_mol": 2.7}
{"conformer": "5", "shape": "O1-S2-N4-C5 173°; S2-N4-C5-C6 65°; O1-S2-C19-N20 162°", "delta_e_kj_per_mol": 3.0}

**C=CC(=O)OCCC#N**

{"conformer": "1", "shape": "C1-C2-C3-O4 2°; C2-C3-O5-C6 -180°; C3-O5-C6-C7 78°; O5-C6-C7-C8 60°", "delta_e_kj_per_mol": 0.0}
{"conformer": "2", "shape": "C1-C2-C3-O4 0°; C2-C3-O5-C6 -179°; C3-O5-C6-C7 -79°; O5-C6-C7-C8 -174°", "delta_e_kj_per_mol": 0.3}
{"conformer": "3", "shape": "C1-C2-C3-O4 175°; C2-C3-O5-C6 179°; C3-O5-C6-C7 -79°; O5-C6-C7-C8 -59°", "delta_e_kj_per_mol": 1.4}
{"conformer": "4", "shape": "C1-C2-C3-O4 -1°; C2-C3-O5-C6 179°; C3-O5-C6-C7 -178°; O5-C6-C7-C8 64°", "delta_e_kj_per_mol": 2.2}
{"conformer": "5", "shape": "C1-C2-C3-O4 0°; C2-C3-O5-C6 180°; C3-O5-C6-C7 179°; O5-C6-C7-C8 180°", "delta_e_kj_per_mol": 2.6}